A relaxed molecule: calculated positions (Å); atoms in the order of the SMILES, hydrogens last

O=CC[C@@H](Cc1ccc(Cl)cc1)c1ccco1

C4 [C@@H]: H21, C5, C13 clockwise seen from C3

30
O=CC[C@@H](Cc1ccc(Cl)cc1)c1ccco1
O -3.008 -0.587 -2.374
C -3.506 0.070 -1.491
C -2.828 0.409 -0.194
C -1.375 -0.052 -0.118
C -0.477 0.810 -1.028
C 0.929 0.287 -1.087
C 1.280 -0.681 -2.027
C 2.561 -1.221 -2.059
C 3.499 -0.783 -1.134
Cl 5.099 -1.448 -1.163
C 3.178 0.180 -0.188
C 1.892 0.708 -0.171
C -0.879 -0.038 1.285
C -0.342 -0.980 2.097
C -0.011 -0.319 3.326
C -0.374 0.974 3.164
O -0.907 1.170 1.925
H -4.537 0.450 -1.597
H -2.910 1.488 -0.032
H -3.426 -0.051 0.599
H -1.321 -1.085 -0.467
H -0.908 0.821 -2.028
H -0.482 1.834 -0.646
H 0.541 -1.019 -2.744
H 2.832 -1.968 -2.789
H 3.922 0.506 0.523
H 1.634 1.453 0.571
H -0.183 -2.013 1.843
H 0.435 -0.750 4.204
H -0.333 1.839 3.799